Conformers, computed (isolated molecules, atoms numbered as in the SMILES, hydrogens last, ±0.1 kcal/mol):

**CSCC(=O)/C=C(\O)SC**

conformer	shape	energy above the lowest (kcal/mol)
1	C1-S2-C3-C4 -65°; S2-C3-C4-O5 97°; C3-C4-C6-C7 179°; C6-C7-O8-H17 0°; C6-C7-S9-C10 -179°; hydrogen bond O8-H···O5 1.56 Å	0.00
2	C1-S2-C3-C4 68°; S2-C3-C4-O5 -4°; C3-C4-C6-C7 179°; C6-C7-O8-H17 0°; C6-C7-S9-C10 179°; hydrogen bond O8-H···O5 1.57 Å	2.06
3	C1-S2-C3-C4 180°; S2-C3-C4-O5 131°; C3-C4-C6-C7 -179°; C6-C7-O8-H17 0°; C6-C7-S9-C10 179°; hydrogen bond O8-H···O5 1.54 Å	2.22

**CC(C)[C@@]1(C(C)(C)CF)CCCS1**

conformer	shape	energy above the lowest (kcal/mol)
1	C1-C2-C4-C5 151°; C2-C4-C5-C6 170°; C4-C5-C8-F9 65°	0.00
2	C1-C2-C4-C5 -154°; C2-C4-C5-C6 -170°; C4-C5-C8-F9 -177°	1.21
3	C1-C2-C4-C5 84°; C2-C4-C5-C6 -167°; C4-C5-C8-F9 -64°	1.22
4	C1-C2-C4-C5 86°; C2-C4-C5-C6 59°; C4-C5-C8-F9 -76°	2.98
5	C1-C2-C4-C5 85°; C2-C4-C5-C6 -180°; C4-C5-C8-F9 79°	3.79

**CC(C)N(C)[C@@H]1CSC[C@@H]1OCS(N)(=O)=O**

conformer	shape	energy above the lowest (kcal/mol)
1	C1-C2-N4-C5 55°; C2-N4-C6-C7 -80°; C9-C10-O11-C12 125°; C10-O11-C12-S13 79°; O11-C12-S13-N14 51°; hydrogen bond N14-H···N4 2.01 Å	0.00
2	C1-C2-N4-C5 61°; C2-N4-C6-C7 -51°; C9-C10-O11-C12 75°; C10-O11-C12-S13 87°; O11-C12-S13-N14 -180°	1.16
3	C1-C2-N4-C5 -76°; C2-N4-C6-C7 -105°; C9-C10-O11-C12 145°; C10-O11-C12-S13 -169°; O11-C12-S13-N14 -59°	1.77
4	C1-C2-N4-C5 -23°; C2-N4-C6-C7 -51°; C9-C10-O11-C12 170°; C10-O11-C12-S13 -83°; O11-C12-S13-N14 -60°	2.43

**CC(C)N(C)[C@@H]1CSC[C@H]1OCS(N)(=O)=O**

conformer	shape	energy above the lowest (kcal/mol)
1	C1-C2-N4-C5 175°; C2-N4-C6-C7 37°; C9-C10-O11-C12 -98°; C10-O11-C12-S13 -78°; O11-C12-S13-N14 -34°; hydrogen bond N14-H···N4 2.03 Å	0.00
2	C1-C2-N4-C5 54°; C2-N4-C6-C7 -83°; C9-C10-O11-C12 -105°; C10-O11-C12-S13 -95°; O11-C12-S13-N14 62°; hydrogen bond N14-H···N4 1.92 Å	0.12
3	C1-C2-N4-C5 74°; C2-N4-C6-C7 -162°; C9-C10-O11-C12 -129°; C10-O11-C12-S13 -77°; O11-C12-S13-N14 -171°	2.52
4	C1-C2-N4-C5 -40°; C2-N4-C6-C7 62°; C9-C10-O11-C12 -157°; C10-O11-C12-S13 90°; O11-C12-S13-N14 57°	3.80
5	C1-C2-N4-C5 -80°; C2-N4-C6-C7 44°; C9-C10-O11-C12 -149°; C10-O11-C12-S13 101°; O11-C12-S13-N14 -60°	4.20

**NC(=O)/C=C/c1cccc(C(=O)O)c1**

conformer	shape	energy above the lowest (kcal/mol)
1	H15-N1-C2-O3 174°; N1-C2-C4-C5 180°; C4-C5-C6-C7 176°; C9-C10-C11-O12 180°; C10-C11-O13-H22 180°	0.00
2	H15-N1-C2-O3 173°; N1-C2-C4-C5 180°; C4-C5-C6-C7 175°; C9-C10-C11-O12 1°; C10-C11-O13-H22 -180°	0.22
3	H15-N1-C2-O3 -176°; N1-C2-C4-C5 -180°; C4-C5-C6-C7 4°; C9-C10-C11-O12 0°; C10-C11-O13-H22 -180°	0.44
4	H15-N1-C2-O3 -173°; N1-C2-C4-C5 -179°; C4-C5-C6-C7 6°; C9-C10-C11-O12 179°; C10-C11-O13-H22 180°	0.57
5	H15-N1-C2-O3 -9°; N1-C2-C4-C5 18°; C4-C5-C6-C7 -11°; C9-C10-C11-O12 180°; C10-C11-O13-H22 -180°	1.72

**CN(C)C(F)(F)[C@@]1(Cl)CCCC[C@@]1(O)OC(=O)c1ccsn1**

conformer	shape	energy above the lowest (kcal/mol)
1	C1-N2-C4-F5 -100°; N2-C4-C7-Cl8 177°; C12-C13-O14-H37 54°; C12-C13-O15-C16 -74°; C13-O15-C16-O17 0°; C4 on C7 equatorial; Cl8 on C7 axial; O14 on C13 equatorial; O15 on C13 axial; hydrogen bond O14-H···O17 2.05 Å	0.00
2	C1-N2-C4-F5 -59°; N2-C4-C7-Cl8 -86°; C12-C13-O14-H37 -174°; C12-C13-O15-C16 -59°; C13-O15-C16-O17 4°; C4 on C7 axial; Cl8 on C7 equatorial; O14 on C13 axial; O15 on C13 equatorial	1.07
3	C1-N2-C4-F5 37°; N2-C4-C7-Cl8 179°; C12-C13-O14-H37 -147°; C12-C13-O15-C16 -59°; C13-O15-C16-O17 -6°; C4 on C7 equatorial; Cl8 on C7 axial; O14 on C13 equatorial; O15 on C13 axial	1.34
4	C1-N2-C4-F5 41°; N2-C4-C7-Cl8 70°; C12-C13-O14-H37 -179°; C12-C13-O15-C16 27°; C13-O15-C16-O17 -11°; C4 on C7 axial; Cl8 on C7 equatorial; O14 on C13 axial; O15 on C13 equatorial	1.78
5	C1-N2-C4-F5 59°; N2-C4-C7-Cl8 -35°; C12-C13-O14-H37 56°; C12-C13-O15-C16 -73°; C13-O15-C16-O17 4°; C4 on C7 equatorial; Cl8 on C7 axial; O14 on C13 equatorial; O15 on C13 axial; hydrogen bond O14-H···O17 2.06 Å	1.86